Calculated reaction enthalpies from bond strengths (isolated molecules, 298.15 K, bond dissociation enthalpies in kJ/mol, machine-learned potential, ±2 kJ/mol):

C#CC1C=COC1 + Cl (hydrogen chloride) -> ClC1C=COC1 + C#C (acetylene): ΔH 30.5 kJ/mol
  broken: C-C in C#CC1C=COC1 442.6, Cl-H in Cl (hydrogen chloride) 431.1
  formed: C-Cl in ClC1C=COC1 286.0, C-H in C#C (acetylene) 557.2

C1=CC(Oc2ccccc2)CO1 + ClCl (chlorine) -> Cl (hydrogen chloride) + ClC1(Oc2ccccc2)C=COC1: ΔH -124.9 kJ/mol
  broken: H-C in C1=CC(Oc2ccccc2)CO1 360.2, Cl-Cl in ClCl (chlorine) 242.0
  formed: H-Cl in Cl (hydrogen chloride) 431.1, C-Cl in ClC1(Oc2ccccc2)C=COC1 296.0